**Conformers (calculated, isolated molecules, atoms numbered as in the SMILES, hydrogens last, from a machine-learned potential, ±0.4 kJ/mol)**

CSc1ccno1

conformer,shape,energy above the lowest (kJ/mol)
1,C1-S2-C3-C4 169°,0.00
2,C1-S2-C3-C4 -160°,0.03

C[Si](C)(C)c1cc(-c2ccco2)no1

conformer,shape,energy above the lowest (kJ/mol)
1,C1-Si2-C5-C6 0°; C6-C7-C8-C9 -180°,0.00
2,C1-Si2-C5-C6 -119°; C6-C7-C8-C9 0°,5.77

C[Si](C)(C)c1cc(CO)on1

conformer,shape,energy above the lowest (kJ/mol)
1,C1-Si2-C5-C6 -59°; C6-C7-C8-O9 0°; C7-C8-O9-H24 -180°,0.00
2,C1-Si2-C5-C6 -179°; C6-C7-C8-O9 -61°; C7-C8-O9-H24 -59°,0.59
3,C1-Si2-C5-C6 -12°; C6-C7-C8-O9 0°; C7-C8-O9-H24 -180°,0.79

C[Si](C)(C)c1cc(Cc2ccccc2)no1

conformer,shape,energy above the lowest (kJ/mol)
1,C1-Si2-C5-C6 -118°; C6-C7-C8-C9 62°; C7-C8-C9-C10 61°,0.00
2,C1-Si2-C5-C6 -6°; C6-C7-C8-C9 61°; C7-C8-C9-C10 -122°,0.06
3,C1-Si2-C5-C6 4°; C6-C7-C8-C9 67°; C7-C8-C9-C10 -131°,0.24
4,C1-Si2-C5-C6 -1°; C6-C7-C8-C9 -63°; C7-C8-C9-C10 108°,0.35

C[Si](C)(C)c1cc(O)on1

conformer,shape,energy above the lowest (kJ/mol)
1,C1-Si2-C5-C6 -180°; C6-C7-O8-H21 180°,0.00
2,C1-Si2-C5-C6 -180°; C6-C7-O8-H21 0°,6.38

C[Si](C)(C)c1cc(S(C)(=O)=O)on1

conformer,shape,energy above the lowest (kJ/mol)
1,C1-Si2-C5-C6 -51°; C6-C7-S8-C9 120°,0.00
2,C1-Si2-C5-C6 -119°; C6-C7-S8-C9 119°,0.71
3,C1-Si2-C5-C6 -180°; C6-C7-S8-C9 179°,7.83